## Deprotonation enthalpies, computed (gas phase, 298.15 K, from a machine-learned potential, ±1.9 kJ/mol)

### CSCC(O)CN(C)C

| ion formed | atom | deprotonation enthalpy (kJ/mol) |
| --- | --- | --- |
| CSCC([O-])CN(C)C | O | 1540.1 |

### CSCC(O)CS

| ion formed | atom | deprotonation enthalpy (kJ/mol) |
| --- | --- | --- |
| CSCC(O)C[S-] | S | 1428.9 |